Calculated enthalpies of homolysis (gas phase, 298.15 K, some bonds left out, ±0.5 kcal/mol):

**SC1CCCC(C2CC2)O1**

{"bond": "C-S", "radicals_formed": "[SH] + [CH]1CCCC(C2CC2)O1", "enthalpy_of_homolysis_kcal_per_mol": 72.9}
{"bond": "C-C", "radicals_formed": "SC1CCC[CH]O1 + [CH]1CC1", "enthalpy_of_homolysis_kcal_per_mol": 98.2}
{"bond": "S-H", "radicals_formed": "[S]C1CCCC(C2CC2)O1 + [H]", "enthalpy_of_homolysis_kcal_per_mol": 87.5}
{"bond": "C-H", "radicals_formed": "S[C]1CCCC(C2CC2)O1 + [H]", "enthalpy_of_homolysis_kcal_per_mol": 92.7}
{"bond": "C-H", "radicals_formed": "SC1C[CH]CC(C2CC2)O1 + [H]", "enthalpy_of_homolysis_kcal_per_mol": 99.1}
{"bond": "C-H", "radicals_formed": "SC1CC[CH]C(C2CC2)O1 + [H]", "enthalpy_of_homolysis_kcal_per_mol": 100.4}
{"bond": "C-H", "radicals_formed": "SC1CCC[C](C2CC2)O1 + [H]", "enthalpy_of_homolysis_kcal_per_mol": 94.5}
{"bond": "C-H", "radicals_formed": "SC1CCCC([C]2CC2)O1 + [H]", "enthalpy_of_homolysis_kcal_per_mol": 107.8}
{"bond": "C-H", "radicals_formed": "SC1CCCC(C2[CH]C2)O1 + [H]", "enthalpy_of_homolysis_kcal_per_mol": 109.2}

**CCc1oc(C(N)=O)cc1CN**

{"bond": "C-C", "radicals_formed": "[CH3] + [CH2]c1oc(C(N)=O)cc1CN", "enthalpy_of_homolysis_kcal_per_mol": 73.3}
{"bond": "C-C", "radicals_formed": "[CH2]C + NCc1[c]oc(C(N)=O)c1", "enthalpy_of_homolysis_kcal_per_mol": 112.1}
{"bond": "C-C", "radicals_formed": "CCc1o[c]cc1CN + N[C]=O", "enthalpy_of_homolysis_kcal_per_mol": 110.3}
{"bond": "C-N", "radicals_formed": "CCc1oc([C]=O)cc1CN + [NH2]", "enthalpy_of_homolysis_kcal_per_mol": 99.9}
{"bond": "C-C", "radicals_formed": "CCc1[c]cc(C(N)=O)o1 + [CH2]N", "enthalpy_of_homolysis_kcal_per_mol": 102.5}
{"bond": "C-N", "radicals_formed": "[CH2]c1cc(C(N)=O)oc1CC + [NH2]", "enthalpy_of_homolysis_kcal_per_mol": 74.2}
{"bond": "C-H", "radicals_formed": "[CH2]Cc1oc(C(N)=O)cc1CN + [H]", "enthalpy_of_homolysis_kcal_per_mol": 102.5}
{"bond": "C-H", "radicals_formed": "C[CH]c1oc(C(N)=O)cc1CN + [H]", "enthalpy_of_homolysis_kcal_per_mol": 83.1}
{"bond": "N-H", "radicals_formed": "CCc1oc(C([NH])=O)cc1CN + [H]", "enthalpy_of_homolysis_kcal_per_mol": 112.9}
{"bond": "C-H", "radicals_formed": "CCc1oc(C(N)=O)[c]c1CN + [H]", "enthalpy_of_homolysis_kcal_per_mol": 120.8}
{"bond": "C-H", "radicals_formed": "CCc1oc(C(N)=O)cc1[CH]N + [H]", "enthalpy_of_homolysis_kcal_per_mol": 83.2}
{"bond": "N-H", "radicals_formed": "CCc1oc(C(N)=O)cc1C[NH] + [H]", "enthalpy_of_homolysis_kcal_per_mol": 100.5}

**CCC(CCO)OC(C)=O**

{"bond": "C-C", "radicals_formed": "[CH3] + [CH2]C(CCO)OC(C)=O", "enthalpy_of_homolysis_kcal_per_mol": 91.4}
{"bond": "C-C", "radicals_formed": "[CH2]C + CC(=O)O[CH]CCO", "enthalpy_of_homolysis_kcal_per_mol": 91.8}
{"bond": "C-C", "radicals_formed": "CC[CH]OC(C)=O + [CH2]CO", "enthalpy_of_homolysis_kcal_per_mol": 93.0}
{"bond": "C-C", "radicals_formed": "[CH2]C(CC)OC(C)=O + [CH2]O", "enthalpy_of_homolysis_kcal_per_mol": 90.8}
{"bond": "C-O", "radicals_formed": "[CH2]CC(CC)OC(C)=O + [OH]", "enthalpy_of_homolysis_kcal_per_mol": 97.5}
{"bond": "C-O", "radicals_formed": "CC[CH]CCO + CC([O])=O", "enthalpy_of_homolysis_kcal_per_mol": 93.8}
{"bond": "C-O", "radicals_formed": "CCC([O])CCO + C[C]=O", "enthalpy_of_homolysis_kcal_per_mol": 102.5}
{"bond": "C-C", "radicals_formed": "CCC(CCO)O[C]=O + [CH3]", "enthalpy_of_homolysis_kcal_per_mol": 94.8}
{"bond": "C-H", "radicals_formed": "[CH2]CC(CCO)OC(C)=O + [H]", "enthalpy_of_homolysis_kcal_per_mol": 101.9}
{"bond": "C-H", "radicals_formed": "C[CH]C(CCO)OC(C)=O + [H]", "enthalpy_of_homolysis_kcal_per_mol": 99.8}
{"bond": "C-H", "radicals_formed": "CC[C](CCO)OC(C)=O + [H]", "enthalpy_of_homolysis_kcal_per_mol": 99.9}
{"bond": "C-H", "radicals_formed": "CCC([CH]CO)OC(C)=O + [H]", "enthalpy_of_homolysis_kcal_per_mol": 100.3}
{"bond": "C-H", "radicals_formed": "CCC(C[CH]O)OC(C)=O + [H]", "enthalpy_of_homolysis_kcal_per_mol": 97.3}
{"bond": "O-H", "radicals_formed": "CCC(CC[O])OC(C)=O + [H]", "enthalpy_of_homolysis_kcal_per_mol": 108.7}
{"bond": "C-H", "radicals_formed": "[CH2]C(=O)OC(CC)CCO + [H]", "enthalpy_of_homolysis_kcal_per_mol": 99.4}

**NCc1nc(CO)c[nH]1**

{"bond": "C-N", "radicals_formed": "[NH2] + [CH2]c1nc(CO)c[nH]1", "enthalpy_of_homolysis_kcal_per_mol": 75.4}
{"bond": "C-C", "radicals_formed": "[CH2]N + OCc1c[nH][c]n1", "enthalpy_of_homolysis_kcal_per_mol": 103.9}
{"bond": "C-C", "radicals_formed": "NCc1n[c]c[nH]1 + [CH2]O", "enthalpy_of_homolysis_kcal_per_mol": 106.3}
{"bond": "C-O", "radicals_formed": "[CH2]c1c[nH]c(CN)n1 + [OH]", "enthalpy_of_homolysis_kcal_per_mol": 83.3}
{"bond": "N-H", "radicals_formed": "[NH]Cc1nc(CO)c[nH]1 + [H]", "enthalpy_of_homolysis_kcal_per_mol": 99.9}
{"bond": "C-H", "radicals_formed": "N[CH]c1nc(CO)c[nH]1 + [H]", "enthalpy_of_homolysis_kcal_per_mol": 84.5}
{"bond": "C-H", "radicals_formed": "NCc1nc([CH]O)c[nH]1 + [H]", "enthalpy_of_homolysis_kcal_per_mol": 83.2}
{"bond": "O-H", "radicals_formed": "NCc1nc(C[O])c[nH]1 + [H]", "enthalpy_of_homolysis_kcal_per_mol": 105.7}
{"bond": "C-H", "radicals_formed": "NCc1nc(CO)[c][nH]1 + [H]", "enthalpy_of_homolysis_kcal_per_mol": 120.6}
{"bond": "N-H", "radicals_formed": "NCC1=NC(CO)=C[N]1 + [H]", "enthalpy_of_homolysis_kcal_per_mol": 93.5}

**NCOc1cccc(CO)c1**

{"bond": "C-N", "radicals_formed": "[NH2] + [CH2]Oc1cccc(CO)c1", "enthalpy_of_homolysis_kcal_per_mol": 89.3}
{"bond": "C-O", "radicals_formed": "[CH2]N + [O]c1cccc(CO)c1", "enthalpy_of_homolysis_kcal_per_mol": 65.2}
{"bond": "C-O", "radicals_formed": "NC[O] + OCc1c[c]ccc1", "enthalpy_of_homolysis_kcal_per_mol": 101.5}
{"bond": "C-C", "radicals_formed": "NCOc1c[c]ccc1 + [CH2]O", "enthalpy_of_homolysis_kcal_per_mol": 99.2}
{"bond": "C-O", "radicals_formed": "[CH2]c1cccc(OCN)c1 + [OH]", "enthalpy_of_homolysis_kcal_per_mol": 81.5}
{"bond": "N-H", "radicals_formed": "[NH]COc1cccc(CO)c1 + [H]", "enthalpy_of_homolysis_kcal_per_mol": 103.0}
{"bond": "C-H", "radicals_formed": "N[CH]Oc1cccc(CO)c1 + [H]", "enthalpy_of_homolysis_kcal_per_mol": 95.5}
{"bond": "C-H", "radicals_formed": "NCOc1[c]ccc(CO)c1 + [H]", "enthalpy_of_homolysis_kcal_per_mol": 112.2}
{"bond": "C-H", "radicals_formed": "NCOc1c[c]cc(CO)c1 + [H]", "enthalpy_of_homolysis_kcal_per_mol": 112.5}
{"bond": "C-H", "radicals_formed": "NCOc1cc[c]c(CO)c1 + [H]", "enthalpy_of_homolysis_kcal_per_mol": 113.7}
{"bond": "C-H", "radicals_formed": "NCOc1cccc([CH]O)c1 + [H]", "enthalpy_of_homolysis_kcal_per_mol": 84.1}
{"bond": "O-H", "radicals_formed": "NCOc1cccc(C[O])c1 + [H]", "enthalpy_of_homolysis_kcal_per_mol": 105.0}
{"bond": "C-H", "radicals_formed": "NCOc1[c]c(CO)ccc1 + [H]", "enthalpy_of_homolysis_kcal_per_mol": 112.1}

**C=CC(OC(=O)CC(F)F)C(F)(F)F**

{"bond": "C-C", "radicals_formed": "[CH]=C + O=C(CC(F)F)O[CH]C(F)(F)F", "enthalpy_of_homolysis_kcal_per_mol": 101.1}
{"bond": "C-O", "radicals_formed": "C=C[CH]C(F)(F)F + [O]C(=O)CC(F)F", "enthalpy_of_homolysis_kcal_per_mol": 74.8}
{"bond": "C-O", "radicals_formed": "C=CC([O])C(F)(F)F + O=[C]CC(F)F", "enthalpy_of_homolysis_kcal_per_mol": 102.3}
{"bond": "C-C", "radicals_formed": "C=CC(O[C]=O)C(F)(F)F + [CH2]C(F)F", "enthalpy_of_homolysis_kcal_per_mol": 95.0}
{"bond": "C-C", "radicals_formed": "[CH2]C(=O)OC(C=C)C(F)(F)F + F[CH]F", "enthalpy_of_homolysis_kcal_per_mol": 90.0}
{"bond": "C-F", "radicals_formed": "C=CC(OC(=O)C[CH]F)C(F)(F)F + [F]", "enthalpy_of_homolysis_kcal_per_mol": 121.0}
{"bond": "C-C", "radicals_formed": "C=C[CH]OC(=O)CC(F)F + F[C](F)F", "enthalpy_of_homolysis_kcal_per_mol": 80.7}
{"bond": "C-F", "radicals_formed": "C=CC(OC(=O)CC(F)F)[C](F)F + [F]", "enthalpy_of_homolysis_kcal_per_mol": 127.3}
{"bond": "C-H", "radicals_formed": "[CH]=CC(OC(=O)CC(F)F)C(F)(F)F + [H]", "enthalpy_of_homolysis_kcal_per_mol": 112.6}
{"bond": "C-H", "radicals_formed": "C=[C]C(OC(=O)CC(F)F)C(F)(F)F + [H]", "enthalpy_of_homolysis_kcal_per_mol": 111.5}
{"bond": "C-H", "radicals_formed": "C=C[C](OC(=O)CC(F)F)C(F)(F)F + [H]", "enthalpy_of_homolysis_kcal_per_mol": 89.6}
{"bond": "C-H", "radicals_formed": "C=CC(OC(=O)[CH]C(F)F)C(F)(F)F + [H]", "enthalpy_of_homolysis_kcal_per_mol": 98.7}
{"bond": "C-H", "radicals_formed": "C=CC(OC(=O)C[C](F)F)C(F)(F)F + [H]", "enthalpy_of_homolysis_kcal_per_mol": 103.1}